# Reaction energies, calculated (isolated molecules, 298.15 K, ±0.7 kcal/mol)

{"reaction": "CC(=O)N(C)C(Cl)CCO + Cl (hydrogen chloride) = CC(=O)N(C)CCCO + ClCl (chlorine)", "heat_of_reaction_kcal_per_mol": 28.9, "delta_g_kcal_per_mol": 28.9}
{"reaction": "CN(CCCO)C(=O)CCl + Cl (hydrogen chloride) = CC(=O)N(C)CCCO + ClCl (chlorine)", "heat_of_reaction_kcal_per_mol": 24.6, "delta_g_kcal_per_mol": 23.6}
{"reaction": "CC(=O)N(C)CCC=O + [H][H] (hydrogen) = CC(=O)N(C)CCCO", "heat_of_reaction_kcal_per_mol": -20.2, "delta_g_kcal_per_mol": -10.6}
{"reaction": "C=CCN(C)C(C)=O + O (water) = CC(=O)N(C)CCCO", "heat_of_reaction_kcal_per_mol": -12.8, "delta_g_kcal_per_mol": -0.9}
{"reaction": "CC(=O)O (acetic acid) + CNCCCO = CC(=O)N(C)CCCO + O (water)", "heat_of_reaction_kcal_per_mol": -7.1, "delta_g_kcal_per_mol": -5.0}
{"reaction": "CC (ethane) + CN(C=O)CCCO = CC(=O)N(C)CCCO + C (methane)", "heat_of_reaction_kcal_per_mol": -6.5, "delta_g_kcal_per_mol": -6.1}
{"reaction": "CCCN(C)C(C)=O + CO (methanol) = CC(=O)N(C)CCCO + C (methane)", "heat_of_reaction_kcal_per_mol": -10.2, "delta_g_kcal_per_mol": -7.3}
{"reaction": "COc1cc(C(O)Cl)nc(Cl)n1 + Cl (hydrogen chloride) = COc1cc(CO)nc(Cl)n1 + ClCl (chlorine)", "heat_of_reaction_kcal_per_mol": 32.5, "delta_g_kcal_per_mol": 31.6}
{"reaction": "COc1nc(Cl)nc(CO)c1Cl + Cl (hydrogen chloride) = COc1cc(CO)nc(Cl)n1 + ClCl (chlorine)", "heat_of_reaction_kcal_per_mol": 26.3, "delta_g_kcal_per_mol": 25.6}
{"reaction": "OCc1cc(OCCl)nc(Cl)n1 + Cl (hydrogen chloride) = COc1cc(CO)nc(Cl)n1 + ClCl (chlorine)", "heat_of_reaction_kcal_per_mol": 28.0, "delta_g_kcal_per_mol": 27.3}
{"reaction": "COc1nc(Cl)nc(CO)c1[N+](=O)[O-] + O (water) = COc1cc(CO)nc(Cl)n1 + O[N+](=O)[O-] (nitric acid)", "heat_of_reaction_kcal_per_mol": 20.5, "delta_g_kcal_per_mol": 18.9}
{"reaction": "COc1cc(C=O)nc(Cl)n1 + [H][H] (hydrogen) = COc1cc(CO)nc(Cl)n1", "heat_of_reaction_kcal_per_mol": -19.4, "delta_g_kcal_per_mol": -10.7}
{"reaction": "CS(=O)(=O)c1ncc(N)cc1[N+](=O)[O-] + O (water) = CS(=O)(=O)c1ccc(N)cn1 + O[N+](=O)[O-] (nitric acid)", "heat_of_reaction_kcal_per_mol": 19.4, "delta_g_kcal_per_mol": 17.8}
{"reaction": "CS(=O)(=O)c1ccc(N)c(Cl)n1 + Cl (hydrogen chloride) = CS(=O)(=O)c1ccc(N)cn1 + ClCl (chlorine)", "heat_of_reaction_kcal_per_mol": 31.5, "delta_g_kcal_per_mol": 30.7}
{"reaction": "Nc1ccc(S(=O)(=O)CCl)nc1 + Cl (hydrogen chloride) = CS(=O)(=O)c1ccc(N)cn1 + ClCl (chlorine)", "heat_of_reaction_kcal_per_mol": 23.6, "delta_g_kcal_per_mol": 22.9}
{"reaction": "CS(=O)(=O)c1cc([N+](=O)[O-])c(N)cn1 + O (water) = CS(=O)(=O)c1ccc(N)cn1 + O[N+](=O)[O-] (nitric acid)", "heat_of_reaction_kcal_per_mol": 28.4, "delta_g_kcal_per_mol": 27.0}
{"reaction": "CS(=O)(=O)c1cc(Cl)c(N)cn1 + Cl (hydrogen chloride) = CS(=O)(=O)c1ccc(N)cn1 + ClCl (chlorine)", "heat_of_reaction_kcal_per_mol": 29.6, "delta_g_kcal_per_mol": 28.8}
{"reaction": "CCc1ccno1 = C=Cc1ccno1 + [H][H] (hydrogen)", "heat_of_reaction_kcal_per_mol": 28.7, "delta_g_kcal_per_mol": 20.5}
{"reaction": "C=Cc1oncc1Cl + Cl (hydrogen chloride) = C=Cc1ccno1 + ClCl (chlorine)", "heat_of_reaction_kcal_per_mol": 25.0, "delta_g_kcal_per_mol": 24.7}
{"reaction": "CC(O)c1ccno1 = C=Cc1ccno1 + O (water)", "heat_of_reaction_kcal_per_mol": 8.3, "delta_g_kcal_per_mol": -2.7}
{"reaction": "BrCCc1ccno1 = C=Cc1ccno1 + Br (hydrogen bromide)", "heat_of_reaction_kcal_per_mol": 14.4, "delta_g_kcal_per_mol": 4.0}
{"reaction": "C=Cc1oncc1[N+](=O)[O-] + O (water) = C=Cc1ccno1 + O[N+](=O)[O-] (nitric acid)", "heat_of_reaction_kcal_per_mol": 25.0, "delta_g_kcal_per_mol": 23.7}
{"reaction": "OCCc1ccno1 = C=Cc1ccno1 + O (water)", "heat_of_reaction_kcal_per_mol": 7.3, "delta_g_kcal_per_mol": -3.8}
{"reaction": "C=Cc1cc([N+](=O)[O-])no1 + O (water) = C=Cc1ccno1 + O[N+](=O)[O-] (nitric acid)", "heat_of_reaction_kcal_per_mol": 21.7, "delta_g_kcal_per_mol": 20.7}
{"reaction": "C=C (ethylene) + Cc1ccno1 = C=Cc1ccno1 + C (methane)", "heat_of_reaction_kcal_per_mol": -6.0, "delta_g_kcal_per_mol": -4.8}
{"reaction": "C#Cc1oc(-c2cccc(Cl)c2)cc1N + Cl (hydrogen chloride) = C#Cc1oc(-c2ccccc2)cc1N + ClCl (chlorine)", "heat_of_reaction_kcal_per_mol": 29.3, "delta_g_kcal_per_mol": 28.7}
{"reaction": "C#Cc1oc(-c2ccccc2)c([N+](=O)[O-])c1N + O (water) = C#Cc1oc(-c2ccccc2)cc1N + O[N+](=O)[O-] (nitric acid)", "heat_of_reaction_kcal_per_mol": 26.4, "delta_g_kcal_per_mol": 24.5}
{"reaction": "C=Cc1oc(-c2ccccc2)cc1N = C#Cc1oc(-c2ccccc2)cc1N + [H][H] (hydrogen)", "heat_of_reaction_kcal_per_mol": 42.4, "delta_g_kcal_per_mol": 33.6}
{"reaction": "C#Cc1oc(-c2cccc([N+](=O)[O-])c2)cc1N + O (water) = C#Cc1oc(-c2ccccc2)cc1N + O[N+](=O)[O-] (nitric acid)", "heat_of_reaction_kcal_per_mol": 30.5, "delta_g_kcal_per_mol": 28.9}
{"reaction": "C#Cc1oc(-c2ccccc2Cl)cc1N + Cl (hydrogen chloride) = C#Cc1oc(-c2ccccc2)cc1N + ClCl (chlorine)", "heat_of_reaction_kcal_per_mol": 27.4, "delta_g_kcal_per_mol": 26.5}
{"reaction": "C#C (acetylene) + Cc1oc(-c2ccccc2)cc1N = C#Cc1oc(-c2ccccc2)cc1N + C (methane)", "heat_of_reaction_kcal_per_mol": -8.6, "delta_g_kcal_per_mol": -7.9}
{"reaction": "O=[N+]([O-])c1[nH]cc2c1CCCC2 + O (water) = c1[nH]cc2c1CCCC2 + O[N+](=O)[O-] (nitric acid)", "heat_of_reaction_kcal_per_mol": 34.1, "delta_g_kcal_per_mol": 32.9}
{"reaction": "ClC1CCCc2c[nH]cc21 + Cl (hydrogen chloride) = c1[nH]cc2c1CCCC2 + ClCl (chlorine)", "heat_of_reaction_kcal_per_mol": 32.0, "delta_g_kcal_per_mol": 31.9}
{"reaction": "ClC1CCc2c[nH]cc2C1 + Cl (hydrogen chloride) = c1[nH]cc2c1CCCC2 + ClCl (chlorine)", "heat_of_reaction_kcal_per_mol": 32.4, "delta_g_kcal_per_mol": 32.2}
{"reaction": "Clc1[nH]cc2c1CCCC2 + Cl (hydrogen chloride) = c1[nH]cc2c1CCCC2 + ClCl (chlorine)", "heat_of_reaction_kcal_per_mol": 28.5, "delta_g_kcal_per_mol": 28.6}
{"reaction": "CN(C)c1c(Cl)coc1[N+](=O)[O-] + O (water) = CN(C)c1cocc1Cl + O[N+](=O)[O-] (nitric acid)", "heat_of_reaction_kcal_per_mol": 23.0, "delta_g_kcal_per_mol": 21.9}
{"reaction": "CN(C)c1coc([N+](=O)[O-])c1Cl + O (water) = CN(C)c1cocc1Cl + O[N+](=O)[O-] (nitric acid)", "heat_of_reaction_kcal_per_mol": 23.0, "delta_g_kcal_per_mol": 21.7}
{"reaction": "CN(C)c1coc(Cl)c1Cl + Cl (hydrogen chloride) = CN(C)c1cocc1Cl + ClCl (chlorine)", "heat_of_reaction_kcal_per_mol": 26.5, "delta_g_kcal_per_mol": 26.1}
{"reaction": "CN(C)c1c(Cl)coc1Cl + Cl (hydrogen chloride) = CN(C)c1cocc1Cl + ClCl (chlorine)", "heat_of_reaction_kcal_per_mol": 24.7, "delta_g_kcal_per_mol": 24.5}
{"reaction": "CN(CCl)c1cocc1Cl + Cl (hydrogen chloride) = CN(C)c1cocc1Cl + ClCl (chlorine)", "heat_of_reaction_kcal_per_mol": 33.2, "delta_g_kcal_per_mol": 32.6}
{"reaction": "CS(=O)(=O)c1onc([N+](=O)[O-])c1Cl + Cl (hydrogen chloride) = CS(=O)(=O)c1cc([N+](=O)[O-])no1 + ClCl (chlorine)", "heat_of_reaction_kcal_per_mol": 18.6, "delta_g_kcal_per_mol": 17.9}
{"reaction": "CS(=O)(=O)c1onc([N+](=O)[O-])c1[N+](=O)[O-] + O (water) = CS(=O)(=O)c1cc([N+](=O)[O-])no1 + O[N+](=O)[O-] (nitric acid)", "heat_of_reaction_kcal_per_mol": 12.2, "delta_g_kcal_per_mol": 10.6}
{"reaction": "O=[N+]([O-])c1cc(S(=O)(=O)CCl)on1 + Cl (hydrogen chloride) = CS(=O)(=O)c1cc([N+](=O)[O-])no1 + ClCl (chlorine)", "heat_of_reaction_kcal_per_mol": 21.8, "delta_g_kcal_per_mol": 21.1}
{"reaction": "CS(=O)(=O)c1cc(N)no1 + 2 O (water) = CS(=O)(=O)c1cc([N+](=O)[O-])no1 + 3 [H][H] (hydrogen)", "heat_of_reaction_kcal_per_mol": 123.1, "delta_g_kcal_per_mol": 119.8}